## Geometry, calculated (gas phase, Å, at the energy minimum)

31
C15H15N
N 5.88 -0.78 1.33
H -0.50 2.90 0.11
H -2.62 0.84 1.00
C -1.52 -1.34 -2.35
C 2.40 -0.85 1.75
C -1.16 2.50 0.86
C 1.83 1.84 1.35
H 2.63 -1.89 1.90
C -1.62 1.08 0.65
H -0.54 -1.09 -2.74
H 0.29 -1.09 2.03
H -0.21 0.59 -0.95
H -2.91 -0.84 -0.75
H -1.02 1.37 2.75
H -1.85 3.21 1.29
H -2.56 -3.19 -1.72
H 3.95 2.09 1.07
C 0.79 0.96 1.63
C 1.10 -0.39 1.83
C -2.56 -1.71 -3.37
C -1.95 -2.77 -2.51
H -3.58 -1.41 -3.17
C 4.79 -0.41 1.39
H 1.61 2.89 1.21
C -0.62 1.42 1.74
H -1.26 -3.46 -2.96
C -1.93 -0.59 -1.15
C -1.19 0.34 -0.55
C 3.15 1.40 1.28
C 3.43 0.05 1.47
H -2.28 -1.68 -4.42
SMILES: N#Cc1ccc([C@H]2C[C@H]2/C=C/C2CC2)cc1

18
C4H10N2O2
C 0.41 0.16 -0.31
H 0.34 0.90 2.37
H -0.00 1.49 -1.80
C -0.60 1.09 1.88
C -0.75 0.74 0.48
H 0.67 -1.59 0.87
C 0.48 -1.35 -0.18
H -1.73 0.52 0.09
H -0.75 -2.95 -0.51
H 1.35 -1.68 -0.76
H -1.48 1.13 2.51
O 1.63 0.65 0.20
H -0.97 -1.71 -1.55
H 1.04 0.31 -2.22
O -0.55 2.11 0.87
N 0.19 0.50 -1.70
H 1.50 1.60 0.35
N -0.79 -1.94 -0.58
SMILES: NC[C@](N)(O)[C@H]1CO1

18
C4H10N2O2
H 0.26 -1.93 -1.17
H -2.12 -0.23 -0.97
N -1.20 1.32 0.83
C -1.23 -0.68 -0.52
H -0.63 2.06 1.23
H 0.35 0.48 -1.72
H -1.56 -1.32 0.31
H 2.32 1.17 0.30
N -0.48 -1.37 -1.57
H 0.28 -0.57 1.88
C 0.68 -0.12 0.98
C -0.37 0.45 0.05
O 0.24 1.14 -1.03
H -1.88 1.77 0.23
C 2.05 0.38 0.99
O 1.73 -0.86 0.36
H 2.64 0.29 1.90
H -1.09 -1.98 -2.09
SMILES: NC[C@](N)(O)[C@@H]1CO1